Calculated conformers of C=CC/C=C\[C@@H](O)CO (isolated molecules, atoms numbered as in the SMILES, hydrogens last, from a machine-learned potential, ±0.4 kJ/mol)

| conformer | shape | energy above the lowest (kJ/mol) |
| --- | --- | --- |
| 1 | C1-C2-C3-C4 -9°; C2-C3-C4-C5 98°; C4-C5-C6-O7 133°; C5-C6-O7-H18 -62°; C5-C6-C8-O9 -177° | 0.00 |
| 2 | C1-C2-C3-C4 116°; C2-C3-C4-C5 112°; C4-C5-C6-O7 124°; C5-C6-O7-H18 -61°; C5-C6-C8-O9 -178° | 0.85 |
| 3 | C1-C2-C3-C4 -118°; C2-C3-C4-C5 95°; C4-C5-C6-O7 138°; C5-C6-O7-H18 -63°; C5-C6-C8-O9 -179° | 1.20 |
| 4 | C1-C2-C3-C4 116°; C2-C3-C4-C5 111°; C4-C5-C6-O7 151°; C5-C6-O7-H18 168°; C5-C6-C8-O9 -176°; hydrogen bond O7-H···O9 2.23 Å | 3.60 |
| 5 | C1-C2-C3-C4 117°; C2-C3-C4-C5 109°; C4-C5-C6-O7 147°; C5-C6-O7-H18 160°; C5-C6-C8-O9 -172°; hydrogen bond O7-H···O9 2.22 Å | 4.65 |